Geometry and vibrations of C[C@@H]1CCC[C@](C=O)(OC(F)(F)F)NCC1, C10H16F3NO2, computed (isolated molecules, Å, at the energy minimum)

Frequencies (harmonic, cm-1): 10, 50, 88, 95, 114, 143, 185, 206, 214, 236, 246, 277, 292, 333, 338, 362, 376, 405, 458, 486, 491, 534, 545, 602, 634, 674, 691, 708, 772, 779, 811, 821, 879, 897, 920, 955, 960, 996, 1008, 1019, 1040, 1063, 1118, 1120, 1149, 1169, 1181, 1194, 1198, 1237, 1260, 1284, 1291, 1304, 1310, 1336, 1358, 1363, 1371, 1396, 1402, 1404, 1410, 1420, 1432, 1485, 1489, 1494, 1506, 1508, 1511, 1525, 1545, 1796, 2975, 3002, 3022, 3024, 3028, 3036, 3041, 3052, 3059, 3069, 3083, 3089, 3098, 3110, 3117, 3579
Zero-point energy: 165.3 kcal/mol
Entropy at 298.15 K (vibrations below 60 cm^-1 counted as 60): 516.0 J/(mol K)
Rotational constants (GHz): 0.963, 0.333, 0.296

32
C[C@@H]1CCC[C@](C=O)(OC(F)(F)F)NCC1
O -2.3452 -1.0478 -0.3483
C -0.3157 0.9293 -1.3567
H 4.1263 1.0567 -0.0645
C -0.3821 -1.2952 0.8947
H -0.0755 -1.8112 -0.0129
H 1.0906 -1.3877 2.4474
H -1.5375 1.7076 0.1254
H 1.4799 0.5485 -2.3919
H 0.5246 0.2349 2.1192
H -2.6406 -0.7712 2.3165
H 0.9287 -0.8394 -1.5066
F -4.3450 -0.2890 0.2887
F -4.1088 -1.4188 -1.5301
H -0.1796 1.9816 -1.6066
F -3.4055 0.6111 -1.4147
C -3.5160 -0.5388 -0.7377
H 3.4339 1.6020 -1.5945
C 1.0450 0.2430 -1.4373
O -2.3541 1.2234 2.2065
C -1.4287 -0.2474 0.5269
C -2.2183 0.1031 1.7960
C 0.8172 -0.7036 1.6429
H -0.8874 -2.0454 1.5057
H 1.6790 1.5326 0.1574
H 3.7756 -0.1086 -1.3410
C 2.0689 -0.4716 0.7979
H -0.9830 0.5049 -2.1123
C 2.0135 0.5957 -0.2979
N -0.9215 0.9252 -0.0340
H 2.3628 -1.4206 0.3347
C 3.4197 0.8019 -0.8544
H 2.8790 -0.2053 1.4816